# Conformers, calculated (gas phase, atoms numbered as in the SMILES, hydrogens last, machine-learned potential, ±0.4 kJ/mol)

## CC(C)[C@H]1CC[C@H]2[C@H]3CCC[C@@H](O)CC[C@H]3C[C@H](C(C)C)[C@@H]21

conformer: shape, energy above the lowest (kJ/mol)
1: C1-C2-C4-C5 -175°; C11-C12-O13-H44 173°; C17-C18-C19-C20 -171°; C6 on C7 equatorial; C9 on C8 axial; C15 on C16 equatorial; C19 on C18 axial; C4 on C22 equatorial, 0.0
2: C1-C2-C4-C5 -55°; C11-C12-O13-H44 174°; C17-C18-C19-C20 -170°; C6 on C7 equatorial; C9 on C8 axial; C15 on C16 equatorial; C19 on C18 axial; C4 on C22 equatorial, 1.2
3: C1-C2-C4-C5 63°; C11-C12-O13-H44 -57°; C17-C18-C19-C20 34°; C6 on C7 equatorial; C9 on C8 axial; C15 on C16 equatorial; C19 on C18 axial; C4 on C22 equatorial, 1.5
4: C1-C2-C4-C5 -66°; C11-C12-O13-H44 -58°; C17-C18-C19-C20 -52°; C6 on C7 equatorial; C9 on C8 axial; C15 on C16 equatorial; C19 on C18 axial; C4 on C22 equatorial, 3.1
5: C1-C2-C4-C5 61°; C11-C12-O13-H44 62°; C17-C18-C19-C20 -61°; C6 on C7 equatorial; C9 on C8 axial; C15 on C16 equatorial; C19 on C18 axial; C4 on C22 equatorial, 7.6

## CC(C)[C@H]1CC[C@@H]2[C@H]3CCC[C@H](O)CC[C@@H]3C[C@H](C(C)C)[C@H]21

1: C1-C2-C4-C5 -57°; C11-C12-O13-H44 49°; C17-C18-C19-C20 -58°; C6 on C7 equatorial; C9 on C8 equatorial; C15 on C16 equatorial; C19 on C18 equatorial; C4 on C22 equatorial, 0.0
2: C1-C2-C4-C5 -57°; C11-C12-O13-H44 -59°; C17-C18-C19-C20 69°; C6 on C7 equatorial; C9 on C8 equatorial; C15 on C16 equatorial; C19 on C18 equatorial; C4 on C22 equatorial, 0.3
3: C1-C2-C4-C5 -57°; C11-C12-O13-H44 -64°; C17-C18-C19-C20 -61°; C6 on C7 equatorial; C9 on C8 equatorial; C15 on C16 equatorial; C19 on C18 equatorial; C4 on C22 equatorial, 2.3
4: C1-C2-C4-C5 67°; C11-C12-O13-H44 -59°; C17-C18-C19-C20 71°; C6 on C7 equatorial; C9 on C8 equatorial; C15 on C16 equatorial; C19 on C18 equatorial; C4 on C22 equatorial, 6.2
5: C1-C2-C4-C5 48°; C11-C12-O13-H44 -59°; C17-C18-C19-C20 70°; C6 on C7 equatorial; C9 on C8 equatorial; C15 on C16 equatorial; C19 on C18 equatorial; C4 on C22 equatorial, 7.5